**Enthalpies of isomers, computed (isolated molecules, 298.15 K)**

**C11H11N3S2 (±0.7 kcal/mol)**

isomer,enthalpy above the lowest of these (kcal/mol)
CSCc1nscc1/N=C/c1cccnc1,17.3
Nc1ccc(NC(=S)Nc2cccs2)cc1,0.0

**C9H7ClN2O (±0.6 kcal/mol)**

isomer,enthalpy above the lowest of these (kcal/mol)
N#CCNC(=O)c1cccc(Cl)c1,4.9
N#Cc1cccc(C(=O)NCCl)c1,0.9
N#Cc1cccc(NC(=O)CCl)c1,0.0

**C6H12 (±0.16 kcal/mol)**

isomer,enthalpy above the lowest of these (kcal/mol)
CC/C=C\CC,1.3
CC/C=C/CC,0.0